**Isomers (calculated, gas phase, 298.15 K, ±1 kJ/mol)**

**C15H24O4**

| isomer | ΔH relative to the lowest isomer listed (kJ/mol) |
| --- | --- |
| COC(=O)[C@@H]1C[C@]2(OC)CCCC[C@@H]2C[C@@H]1C(C)=O | 9.7 |
| COC(=O)[C@@H]1C[C@@]2(OC)CCCC[C@@H]2C[C@@H]1C(C)=O | 0.0 |
| COC(=O)[C@@H]1C[C@@]2(OC)CCCC[C@H]2C[C@H]1C(C)=O | 17.8 |
| COC(=O)[C@@H]1C[C@@]2(OC)CCCC[C@@H]2C[C@H]1C(C)=O | 1.0 |

**C10H9ClS**

| isomer | ΔH relative to the lowest isomer listed (kJ/mol) |
| --- | --- |
| C=C(S)/C=C\c1ccc(Cl)cc1 | 18.9 |
| C=C(S)/C=C/c1ccc(Cl)cc1 | 0.0 |

**C7H11FO3**

| isomer | ΔH relative to the lowest isomer listed (kJ/mol) |
| --- | --- |
| CO[C@@H]1C[C@H](C(=O)O)C[C@H]1F | 0.0 |
| CO[C@@H]1C[C@@H](C(=O)O)C[C@H]1F | 4.4 |
| CO[C@@H]1C[C@H](C(=O)O)C[C@@H]1F | 11.9 |
| CO[C@@H]1C[C@@H](C(=O)O)C[C@@H]1F | 8.5 |

**C7H10NO2P**

| isomer | ΔH relative to the lowest isomer listed (kJ/mol) |
| --- | --- |
| CP(C)/C=C\C(=O)OCC#N | 2.3 |
| CP(C)/C=C/C(=O)OCC#N | 0.0 |

**C8H9F3OS**

| isomer | ΔH relative to the lowest isomer listed (kJ/mol) |
| --- | --- |
| C=C/C=C\S[C@@H](C=C)OC(F)(F)F | 0.7 |
| C=C/C=C/S[C@@H](C=C)OC(F)(F)F | 0.0 |

**C13H15ClNOP**

| isomer | ΔH relative to the lowest isomer listed (kJ/mol) |
| --- | --- |
| C[P@@](CCl)O[C@@H](c1ccccc1)c1ccc[nH]1 | 2.2 |
| C[P@@](CCl)O[C@H](c1ccccc1)c1ccc[nH]1 | 0.0 |

**C12H20O2**

| isomer | ΔH relative to the lowest isomer listed (kJ/mol) |
| --- | --- |
| CC(=O)[C@@H]1CC[C@@H](CO)C[C@@H]1C1CC1 | 8.0 |
| CC(=O)[C@@H]1CC[C@H](CO)C[C@@H]1C1CC1 | 8.9 |
| CC(=O)[C@@H]1CC[C@H](CO)C[C@H]1C1CC1 | 6.4 |
| CC(=O)[C@@H]1CC[C@@H](CO)C[C@H]1C1CC1 | 0.0 |

**C4H3N5**

| isomer | ΔH relative to the lowest isomer listed (kJ/mol) |
| --- | --- |
| c1nncc2[nH]nnc12 | 115.4 |
| c1cc2n[nH]nc2nn1 | 121.4 |
| N#Cc1ncc(N)nn1 | 43.1 |
| c1nnc2nc[nH]c2n1 | 0.0 |
| c1cnc2[nH]nnc2n1 | 28.6 |
| c1cc2nn[nH]c2nn1 | 109.1 |